# Tautomeric equilibria, calculated (gas phase, 298.15 K, machine-learned potential, ±1.7 kJ/mol)

| tautomer A | tautomer B | ΔH (A to B) (kJ/mol) | ΔG (A to B) (kJ/mol) |
| --- | --- | --- | --- |
| CC(=O)C1CN=NN1 | CC(=O)C1CNN=N1 | -0.1 | -0.4 |
| CC(=O)C1CN=NN1 | C=C(O)C1=NNNC1 | 69.2 | 72.9 |
| CC(=O)C1CN=NN1 | CC(=O)C1=NNNC1 | 35.1 | 33.7 |
| CC(=O)C1CN=NN1 | C=C(O)C1CN=NN1 | 43.3 | 47.3 |
| NCCOC(=O)CC1CC1 | NCCOC(O)=CC1CC1 | 98.6 | 102.8 |
| CSCOC(=O)CBr | CSCOC(O)=CBr | 95.8 | 97.1 |
| C=CCOC(=O)c1cccc(C(N)=O)c1 | C=CCOC(=O)c1cccc(C(=N)O)c1 | 50.1 | 51.1 |
| O=C(O)Cc1ccc(S)[nH]1 | O=C(O)CC1=CCC(S)=N1 | 48.6 | 50.5 |
| O=C(O)Cc1ccc(S)[nH]1 | OC(O)=Cc1ccc(S)[nH]1 | 87.4 | 87.8 |
| O=C(O)Cc1ccc(S)[nH]1 | OC(O)=CC1=CCC(S)=N1 | 101.1 | 104.3 |
| O=C(O)Cc1ccc(S)[nH]1 | O=C(O)CC1=CCC(=S)N1 | 19.5 | 21.0 |
| O=C(CCl)NCCc1ccccc1 | OC(CCl)=NCCc1ccccc1 | 62.4 | 64.2 |
| O=C(CCl)NCCc1ccccc1 | OC(=CCl)NCCc1ccccc1 | 97.3 | 98.5 |
| CC(=O)Oc1cc(C(=O)O)n[nH]1 | C=C(O)OC1=CC(=C(O)O)N=N1 | 223.5 | 227.1 |
| CC(=O)Oc1cc(C(=O)O)n[nH]1 | CC(=O)OC1=CC(=C(O)O)N=N1 | 121.9 | 121.7 |
| CC(=O)Oc1cc(C(=O)O)n[nH]1 | C=C(O)Oc1cc(C(=O)O)[nH]n1 | 94.3 | 96.9 |
| CC(=O)Oc1cc(C(=O)O)n[nH]1 | CC(=O)Oc1cc(C(=O)O)[nH]n1 | -5.7 | -6.9 |
| Cc1ccccc1O | CC1=CC=CCC1=O | 70.1 | 67.0 |
| C#CCNOC(C)=O | C#CCNOC(=C)O | 108.4 | 110.4 |
| Cc1cccc(S)c1Br | C=C1CC=CC(S)=C1Br | 124.7 | 125.3 |
| Cc1cccc(S)c1Br | C=C1C=CCC(=S)C1Br | 127.6 | 129.1 |
| Cc1cccc(S)c1Br | C=C1C=CC=C(S)C1Br | 112.6 | 112.7 |
| O=CCC(O)CC=O | OC=CC(O)C=CO | 70.5 | 70.8 |
| O=CCC(O)CC=O | O=CCC(O)C=CO | 26.0 | 27.8 |
| COC(=O)CC(F)CO | COC(O)=CC(F)CO | 108.3 | 108.6 |